Isomers (calculated, gas phase, 298.15 K)

C10H18O2S (±1 kJ/mol)

isomer: enthalpy above the lowest of these (kJ/mol)
- CC(C)(C)/C(=C/S(C)(=O)=O)C1CC1: 0.0
- CC(C)(C)/C(=C\S(C)(=O)=O)C1CC1: 5.7

C13H25N3OS (±1.2 kJ/mol)

- CN(C)[C@H]1[C@H]2CSCCN[C@H]2CCC[C@@H]1C(N)=O: 0.0
- CN(C)[C@H]1[C@@H]2CSCCN[C@H]2CCC[C@H]1C(N)=O: 13.2
- CN(C)[C@H]1[C@H]2CSCCN[C@@H]2CCC[C@H]1C(N)=O: 15.6
- CN(C)[C@H]1[C@H]2CSCCN[C@H]2CCC[C@H]1C(N)=O: 18.4

C8H11NO3 (±0.9 kJ/mol)

- O=[N+]([O-])/C=C/C=C/C=C/CCO: 0.0
- O=[N+]([O-])/C=C/C=C\C=C\CCO: 8.1
- O=[N+]([O-])/C=C/C=C/C=C\CCO: 9.2
- O=[N+]([O-])/C=C/C=C\C=C/CCO: 15.5

C10H9F2NO3 (±1.1 kJ/mol)

- O=C(O)c1cc(C/C=N/O)cc(C(F)F)c1: 0.0
- O=C(O)c1cc(C/C=N\O)cc(C(F)F)c1: 1.4

C7H11F3O2 (±0.9 kJ/mol)

- O[C@H]1CC[C@H](C(F)(F)F)C[C@@H]1O: 0.0
- O[C@H]1CC[C@@H](C(F)(F)F)C[C@H]1O: 0.4
- O[C@H]1CC[C@H](C(F)(F)F)C[C@H]1O: 7.8
- O[C@H]1CC[C@@H](C(F)(F)F)C[C@@H]1O: 7.9

C4H8N2O3 (±0.8 kJ/mol)

- N[C@H]1C[C@H]([N+](=O)[O-])CO1: 0.0
- N[C@H]1C[C@@H]([N+](=O)[O-])CO1: 4.6

C6H13NO (±0.8 kJ/mol)

- COC/C=C(\C)CN: 0.0
- COC/C=C(/C)CN: 1.3

C7H7BN2O4 (±3 kJ/mol)

- O=COB(O)/C(=N/O)c1ccccn1: 0.0
- O=[N+]([O-])CBc1ccc([N+](=O)[O-])cc1: 681.0